Conformers (calculated, isolated molecules, atoms numbered as in the SMILES, hydrogens last, machine-learned potential, ±0.1 kcal/mol)

O=[N+]([O-])N[C@H]1CCC[C@H]1C(F)(F)F:

conformer	shape	ΔE (kcal/mol)
1	O1-N2-N4-C5 -22°; N2-N4-C5-C6 176°; C8-C9-C10-F11 63°	0.00
2	O1-N2-N4-C5 -21°; N2-N4-C5-C6 86°; C8-C9-C10-F11 55°	0.46
3	O1-N2-N4-C5 26°; N2-N4-C5-C6 65°; C8-C9-C10-F11 -63°	1.34
4	O1-N2-N4-C5 -21°; N2-N4-C5-C6 87°; C8-C9-C10-F11 61°	2.00
5	O1-N2-N4-C5 -160°; N2-N4-C5-C6 -60°; C8-C9-C10-F11 54°	2.78

O=[N+]([O-])N[C@H]1CCC[C@@H]1C(F)(F)F:

conformer	shape	ΔE (kcal/mol)
1	O1-N2-N4-C5 24°; N2-N4-C5-C6 -70°; C8-C9-C10-F11 -58°	0.00
2	O1-N2-N4-C5 -24°; N2-N4-C5-C6 82°; C8-C9-C10-F11 -57°	0.31
3	O1-N2-N4-C5 -155°; N2-N4-C5-C6 66°; C8-C9-C10-F11 -175°	1.10
4	O1-N2-N4-C5 24°; N2-N4-C5-C6 161°; C8-C9-C10-F11 -174°	1.38
5	O1-N2-N4-C5 -26°; N2-N4-C5-C6 -175°; C8-C9-C10-F11 -52°	1.81

CCNC(=O)[C@H](CCN)c1ccccc1:

conformer	shape	ΔE (kcal/mol)
1	C1-C2-N3-C4 154°; C2-N3-C4-O5 -7°; N3-C4-C6-C7 -101°; C4-C6-C7-C8 56°; C6-C7-C8-N9 53°	0.00
2	C1-C2-N3-C4 80°; C2-N3-C4-O5 8°; N3-C4-C6-C7 -143°; C4-C6-C7-C8 -176°; C6-C7-C8-N9 -58°	0.60
3	C1-C2-N3-C4 -80°; C2-N3-C4-O5 -6°; N3-C4-C6-C7 88°; C4-C6-C7-C8 53°; C6-C7-C8-N9 53°	0.83
4	C1-C2-N3-C4 79°; C2-N3-C4-O5 8°; N3-C4-C6-C7 -177°; C4-C6-C7-C8 172°; C6-C7-C8-N9 -179°	0.96
5	C1-C2-N3-C4 -162°; C2-N3-C4-O5 7°; N3-C4-C6-C7 177°; C4-C6-C7-C8 172°; C6-C7-C8-N9 -180°	1.77